Computed reaction enthalpies from bond strengths (gas phase, 298.15 K, bond dissociation enthalpies in kcal/mol, from a machine-learned potential, ±0.6 kcal/mol)

CC(=O)COC(=O)Cc1ccccc1 + chloromethane, CCl → methane, C + O=C(CCl)COC(=O)Cc1ccccc1: ΔH -0.5 kcal/mol
  broken: H-C in CC(=O)COC(=O)Cc1ccccc1 96.2, C-Cl in chloromethane, CCl 83.6
  formed: H-C in methane, C 104.7, C-Cl in O=C(CCl)COC(=O)Cc1ccccc1 75.6

CC(=O)COCC(=O)O + ammonia, N → methylamine, CN + O=CCOCC(=O)O: ΔH 19.1 kcal/mol
  broken: C-C in CC(=O)COCC(=O)O 84.6, N-H in ammonia, N 107.2
  formed: C-N in methylamine, CN 84.2, C-H in O=CCOCC(=O)O 88.5